Isomers (computed, isolated molecules, 298.15 K):

C11H13N (±0.9 kJ/mol):

isomer: relative enthalpy (kJ/mol)
- Nc1ccc(/C=C/C2CC2)cc1: 0.0
- Nc1ccc(/C=C\C2CC2)cc1: 1.9

C6H16O3SSi (±2 kJ/mol):

- C[C@@H](OS(C)(=O)=O)[Si](C)(C)C: 5.3
- C[Si](C)(C)[C@@H](O)CS(C)(=O)=O: 22.9
- C[Si](C)(C)CCOS(C)(=O)=O: 0.0

C4H5F3OS (±1.7 kJ/mol):

- O=C[C@@H](CS)C(F)(F)F: 0.0
- CCC(=S)OC(F)(F)F: 7.2
- FC(F)(F)O/C=C\CS: 39.0

C13H20FN5O2 (±1.3 kJ/mol):

- NCc1cnc(/N=N/[C@@H]2C[C@H](F)C[C@H]2NO)cc1CCO: 9.2
- NCc1cnc(/N=N/[C@@H]2C[C@@H](F)C[C@@H]2NO)cc1CCO: 4.4
- NCc1cnc(/N=N/[C@@H]2C[C@@H](F)C[C@H]2NO)cc1CCO: 0.0
- NCc1cnc(/N=N/[C@@H]2C[C@H](F)C[C@@H]2NO)cc1CCO: 15.7